Calculated enthalpies of isomers (isolated molecules, 298.15 K, ±1 kJ/mol)

C9H18N2O5S2

isomer: relative enthalpy (kJ/mol)
CCO[C@@]1(S(C)(=O)=O)C[C@@H]2CN[C@@H]2[C@H]1S(N)(=O)=O: 0.0
CCO[C@@]1(S(C)(=O)=O)C[C@H]2CN[C@H]2[C@@H]1S(N)(=O)=O: 9.3
CCO[C@@]1(S(C)(=O)=O)C[C@@H]2CN[C@H]2[C@H]1S(N)(=O)=O: 100.7
CCO[C@@]1(S(C)(=O)=O)C[C@H]2CN[C@@H]2[C@@H]1S(N)(=O)=O: 121.5

C14H17N3

C(#C[C@@H]1C[C@H]2NCC[C@H]2CN1)c1cccnc1: 0.0
C(#C[C@@H]1C[C@@H]2NCC[C@@H]2CN1)c1cccnc1: 6.0
C(#C[C@@H]1C[C@H]2NCC[C@@H]2CN1)c1cccnc1: 7.1
C(#C[C@@H]1C[C@@H]2NCC[C@H]2CN1)c1cccnc1: 9.6

C5H8BrNO2

CC(=O)CC/C(Br)=N/O: 0.0
CC(=O)CC/C(Br)=N\O: 11.5

C9H12O

CC#C/C=C\C=C\COC: 0.0
CC#C/C=C/C=C/COC: 1.1
CC#C/C=C\C=C/COC: 6.9
CC#C/C=C/C=C\COC: 7.2